Conformers of C/N=C(\Cc1ccccc1)c1ccc(F)cc1 (calculated, isolated molecules, atoms numbered as in the SMILES, hydrogens last, machine-learned potential, ±0.1 kcal/mol):

| conformer | shape | relative energy (kcal/mol) |
| --- | --- | --- |
| 1 | N2-C3-C4-C5 -98°; C3-C4-C5-C6 26°; N2-C3-C11-C12 -13° | 0.00 |
| 2 | N2-C3-C4-C5 100°; C3-C4-C5-C6 153°; N2-C3-C11-C12 -168° | 0.01 |